Calculated bond dissociation enthalpy by substituent (isolated molecules, 298.15 K, from a machine-learned potential, ±0.5 kcal/mol)

{"substituent": "carbamoyl", "molecule": "NC(=O)c1cc(Br)n[nH]1", "product": "NC(=O)c1[c]c(Br)n[nH]1 + [H]", "bond_dissociation_enthalpy_kcal_per_mol": 121.3}
{"substituent": "isopropyl", "molecule": "CC(C)c1cc(Br)n[nH]1", "product": "CC(C)c1[c]c(Br)n[nH]1 + [H]", "bond_dissociation_enthalpy_kcal_per_mol": 121.6}
{"substituent": "cyclopropyl", "molecule": "Brc1cc(C2CC2)[nH]n1", "product": "Brc1[c]c(C2CC2)[nH]n1 + [H]", "bond_dissociation_enthalpy_kcal_per_mol": 121.6}
{"substituent": "ethyl", "molecule": "CCc1cc(Br)n[nH]1", "product": "CCc1[c]c(Br)n[nH]1 + [H]", "bond_dissociation_enthalpy_kcal_per_mol": 121.7}
{"substituent": "formyl", "molecule": "O=Cc1cc(Br)n[nH]1", "product": "O=Cc1[c]c(Br)n[nH]1 + [H]", "bond_dissociation_enthalpy_kcal_per_mol": 122.2}